# Conformers, calculated (isolated molecules, atoms numbered as in the SMILES, hydrogens last, from a machine-learned potential, ±0.004 eV)

## O=C(O)c1nc[nH]n1

conformer	shape	energy above the lowest (eV)
1	O1-C2-O3-H9 180°; O1-C2-C4-N5 180°; hydrogen bond O3-H···N5 2.09 Å	0.000
2	O1-C2-O3-H9 0°; O1-C2-C4-N5 1°	0.048
3	O1-C2-O3-H9 180°; O1-C2-C4-N5 0°; hydrogen bond O3-H···N8 2.12 Å	0.056

## C=CCO/C=C/[N+](=O)[O-]

conformer	shape	energy above the lowest (eV)
1	C1-C2-C3-O4 -124°; C2-C3-O4-C5 -178°; C3-O4-C5-C6 0°; C5-C6-N7-O8 -179°	0.000
2	C1-C2-C3-O4 0°; C2-C3-O4-C5 180°; C3-O4-C5-C6 0°; C5-C6-N7-O8 0°	0.005
3	C1-C2-C3-O4 132°; C2-C3-O4-C5 -76°; C3-O4-C5-C6 0°; C5-C6-N7-O8 0°	0.012
4	C1-C2-C3-O4 -121°; C2-C3-O4-C5 69°; C3-O4-C5-C6 -178°; C5-C6-N7-O8 1°	0.039
5	C1-C2-C3-O4 -121°; C2-C3-O4-C5 -79°; C3-O4-C5-C6 0°; C5-C6-N7-O8 0°	0.045

## C/C(S)=C\Cl

conformer	shape	energy above the lowest (eV)
1	C1-C2-S3-H9 -179°	0.000
2	C1-C2-S3-H9 -2°	0.010

## NCCNS(=O)(=O)CBr

conformer	shape	energy above the lowest (eV)
1	H10-N1-C2-C3 -165°; N1-C2-C3-N4 57°; C2-C3-N4-S5 177°; C3-N4-S5-O6 177°; N4-S5-C8-Br9 54°	0.000
2	H10-N1-C2-C3 -81°; N1-C2-C3-N4 -55°; C2-C3-N4-S5 -92°; C3-N4-S5-O6 8°; N4-S5-C8-Br9 60°	0.014
3	H10-N1-C2-C3 -167°; N1-C2-C3-N4 56°; C2-C3-N4-S5 -176°; C3-N4-S5-O6 7°; N4-S5-C8-Br9 60°	0.029
4	H10-N1-C2-C3 -75°; N1-C2-C3-N4 -56°; C2-C3-N4-S5 -138°; C3-N4-S5-O6 -20°; N4-S5-C8-Br9 -59°	0.044
5	H10-N1-C2-C3 -81°; N1-C2-C3-N4 -56°; C2-C3-N4-S5 -92°; C3-N4-S5-O6 143°; N4-S5-C8-Br9 -61°	0.053

## CC(=O)NCOc1cccc(C(F)(F)F)c1

conformer	shape	energy above the lowest (eV)
1	C1-C2-N4-C5 177°; C2-N4-C5-O6 -120°; N4-C5-O6-C7 72°; C5-O6-C7-C8 -174°; C10-C11-C12-F13 -140°	0.000
2	C1-C2-N4-C5 -179°; C2-N4-C5-O6 -122°; N4-C5-O6-C7 72°; C5-O6-C7-C8 -174°; C10-C11-C12-F13 -93°	0.012
3	C1-C2-N4-C5 15°; C2-N4-C5-O6 73°; N4-C5-O6-C7 -180°; C5-O6-C7-C8 179°; C10-C11-C12-F13 -112°	0.122
4	C1-C2-N4-C5 15°; C2-N4-C5-O6 74°; N4-C5-O6-C7 -179°; C5-O6-C7-C8 178°; C10-C11-C12-F13 -155°	0.126
5	C1-C2-N4-C5 -12°; C2-N4-C5-O6 -73°; N4-C5-O6-C7 -70°; C5-O6-C7-C8 172°; C10-C11-C12-F13 -144°	0.127

## COC(=O)[C@](NCN)(c1c(C#N)cccc1C(C)=O)C(C)C

conformer	shape	energy above the lowest (eV)
1	C1-O2-C3-O4 -6°; O2-C3-C5-N6 89°; C3-C5-N6-C7 -35°; C5-N6-C7-N8 180°; N6-C7-N8-H29 -159°; hydrogen bond N8-H···O19 2.25 Å	0.000
2	C1-O2-C3-O4 -6°; O2-C3-C5-N6 112°; C3-C5-N6-C7 -16°; C5-N6-C7-N8 98°; N6-C7-N8-H29 -77°; hydrogen bond N8-H···O4 2.22 Å	0.047
3	C1-O2-C3-O4 -2°; O2-C3-C5-N6 -13°; C3-C5-N6-C7 -74°; C5-N6-C7-N8 92°; N6-C7-N8-H29 -81°	0.095
4	C1-O2-C3-O4 5°; O2-C3-C5-N6 -112°; C3-C5-N6-C7 72°; C5-N6-C7-N8 -62°; N6-C7-N8-H29 -55°	0.126
5	C1-O2-C3-O4 4°; O2-C3-C5-N6 178°; C3-C5-N6-C7 -66°; C5-N6-C7-N8 -94°; N6-C7-N8-H29 176°	0.136